Vibrations (calculated, gas phase, harmonic)

C=C(C)c1cccc(C2CC2)c1, C12H14

Harmonic vibrations (cm^-1): 38, 61, 119, 130, 172, 206, 249, 341, 346, 387, 395, 470, 507, 531, 554, 621, 699, 703, 738, 788, 806, 833, 845, 899, 911, 918, 932, 938, 966, 990, 1015, 1025, 1051, 1068, 1074, 1086, 1115, 1134, 1140, 1191, 1207, 1207, 1248, 1304, 1328, 1350, 1410, 1422, 1444, 1473, 1475, 1490, 1504, 1509, 1533, 1628, 1654, 1683, 3036, 3099, 3130, 3144, 3147, 3149, 3170, 3175, 3177, 3191, 3207, 3231, 3238, 3244
Zero-point energy: 140.4 kcal/mol
Entropy at 298.15 K (vibrations below 60 cm^-1 counted as 60): 435.0 J/(mol K)
Rotational constants (GHz): 1.575, 0.630, 0.478

CC(=O)[C@H]1CCC[C@@H](N(C)C)C1, C10H19NO

Harmonic vibrations (cm^-1): 42, 58, 106, 114, 123, 126, 236, 251, 254, 260, 302, 307, 327, 372, 430, 454, 470, 504, 537, 604, 611, 798, 828, 871, 880, 891, 929, 942, 978, 989, 1036, 1054, 1070, 1084, 1089, 1117, 1125, 1143, 1161, 1186, 1190, 1222, 1249, 1286, 1293, 1303, 1320, 1344, 1344, 1360, 1381, 1382, 1389, 1412, 1418, 1445, 1472, 1473, 1483, 1489, 1489, 1492, 1498, 1504, 1510, 1514, 1526, 1769, 2945, 2956, 3002, 3004, 3019, 3029, 3033, 3043, 3045, 3068, 3078, 3079, 3081, 3090, 3094, 3115, 3116, 3133, 3163
Zero-point energy: 176.3 kcal/mol
Entropy at 298.15 K (vibrations below 60 cm^-1 counted as 60): 472.4 J/(mol K)
Rotational constants (GHz): 1.345, 0.592, 0.480

CC(=O)N/C=C/CCC(=O)O, C7H11NO3

Harmonic vibrations (cm^-1): 29, 38, 44, 62, 86, 120, 144, 217, 273, 317, 349, 408, 497, 509, 526, 533, 620, 626, 638, 660, 815, 840, 875, 957, 992, 996, 1010, 1046, 1058, 1125, 1166, 1195, 1220, 1246, 1273, 1310, 1318, 1339, 1379, 1406, 1425, 1466, 1478, 1483, 1496, 1541, 1731, 1763, 1814, 3048, 3053, 3056, 3094, 3105, 3135, 3158, 3159, 3213, 3648, 3773
Zero-point energy: 112.8 kcal/mol
Entropy at 298.15 K (vibrations below 60 cm^-1 counted as 60): 469.7 J/(mol K)
Rotational constants (GHz): 2.867, 0.353, 0.339